# Bond dissociation enthalpy by substituent, calculated (gas phase, 298.15 K, ±0.5 kcal/mol)

substituent: molecule, product, bond dissociation enthalpy (kcal/mol)
4-pyridyl: CC(=O)CC(CO)c1ccncc1, CC(=O)CC([CH]O)c1ccncc1 + [H], 95.3
H: CC(=O)CCCO, CC(=O)CC[CH]O + [H], 92.8
acetamido: CC(=O)CC(CO)NC(C)=O, CC(=O)CC([CH]O)NC(C)=O + [H], 92.5
nitro: CC(=O)CC(CO)[N+](=O)[O-], CC(=O)CC([CH]O)[N+](=O)[O-] + [H], 93.6
hydroxy: CC(=O)CC(O)CO, CC(=O)CC(O)[CH]O + [H], 95.4
methoxy: COC(CO)CC(C)=O, COC([CH]O)CC(C)=O + [H], 94.1
2-oxopropyl: CC(=O)CC(CO)CC(C)=O, CC(=O)CC([CH]O)CC(C)=O + [H], 93.4
methoxycarbonyl: COC(=O)C(CO)CC(C)=O, COC(=O)C([CH]O)CC(C)=O + [H], 93.9

methoxy: COc1ccc(C(F)(F)F)[nH]1, COc1c[c]c(C(F)(F)F)[nH]1 + [H], 120.1
bromo: FC(F)(F)c1ccc(Br)[nH]1, FC(F)(F)c1[c]cc(Br)[nH]1 + [H], 120.4
hydroxy: Oc1ccc(C(F)(F)F)[nH]1, Oc1c[c]c(C(F)(F)F)[nH]1 + [H], 120.2
cyclopropyl: FC(F)(F)c1ccc(C2CC2)[nH]1, FC(F)(F)c1[c]cc(C2CC2)[nH]1 + [H], 120.3
carboxy: O=C(O)c1ccc(C(F)(F)F)[nH]1, O=C(O)c1c[c]c(C(F)(F)F)[nH]1 + [H], 120.7
methylsulfonyl: CS(=O)(=O)c1ccc(C(F)(F)F)[nH]1, CS(=O)(=O)c1c[c]c(C(F)(F)F)[nH]1 + [H], 120.9
ethyl: CCc1ccc(C(F)(F)F)[nH]1, CCc1c[c]c(C(F)(F)F)[nH]1 + [H], 120.4
tert-butyl: CC(C)(C)c1ccc(C(F)(F)F)[nH]1, CC(C)(C)c1c[c]c(C(F)(F)F)[nH]1 + [H], 120.1

trifluoromethyl: CCNC(=O)CC(F)(F)F, CC[NH] + O=[C]CC(F)(F)F, 98.5
carbamoyl: CCNC(=O)CC(N)=O, CC[NH] + NC(=O)C[C]=O, 99.8
chloro: CCNC(=O)CCl, CC[NH] + O=[C]CCl, 98.9
phenyl: CCNC(=O)Cc1ccccc1, CC[NH] + O=[C]Cc1ccccc1, 98.1
4-fluorophenyl: CCNC(=O)Cc1ccc(F)cc1, CC[NH] + O=[C]Cc1ccc(F)cc1, 98.0
methoxy: CCNC(=O)COC, CC[NH] + COC[C]=O, 99.1
carboxy: CCNC(=O)CC(=O)O, CC[NH] + O=[C]CC(=O)O, 100.2
vinyl: C=CCC(=O)NCC, C=CC[C]=O + CC[NH], 96.4